## Proton affinities, computed (isolated molecules, 298.15 K, ±0.4 kcal/mol)

### C#CCCOC=CCl

ion formed: atom; proton affinity (kcal/mol)
C#CCC[OH+]C=CCl: O; 189.2

### C#CCCS

C#CCC[SH2+]: S; 190.8

### NNc1cc[nH]c1

N[NH2+]c1cc[nH]c1: N; 218.9
[NH3+]Nc1cc[nH]c1: N; 216.1

### C=NOC(=O)CC=O

C=NOC(=[OH+])CC=O: O; 203.4
C=[NH+]OC(=O)CC=O: N; 201.2